## Geometry, computed (gas phase, Å, at the energy minimum)

### C=CO[C@@H](/C=C/Br)C(=C)C, C8H11BrO

21
C8H11BrO
C 0.5113 -2.2473 -1.3731
C -0.6972 -1.7062 -1.2220
O -1.0126 -0.4488 -0.8188
C 0.0637 0.4292 -0.5306
C -0.4946 1.8210 -0.4314
C -1.7872 2.1017 -0.5281
Br -2.4400 3.8622 -0.3774
C 0.7654 0.0740 0.7651
C 2.0882 0.2033 0.8636
C -0.1137 -0.3473 1.8995
H 0.5666 -3.2666 -1.7204
H 1.4304 -1.7287 -1.1565
H -1.6009 -2.2614 -1.4283
H 0.7869 0.3979 -1.3530
H 0.2317 2.6026 -0.2512
H -2.5523 1.3644 -0.7028
H 2.6898 0.4978 0.0130
H 2.6014 0.0224 1.7974
H 0.4677 -0.4730 2.8097
H -0.8950 0.3926 2.0780
H -0.6095 -1.2899 1.6674

Rotational constants (GHz): 1.814, 0.382, 0.345

### O=C(O)C(=O)[N+](=O)[O-], C2HNO5

9
C2HNO5
O -1.0303 0.2796 -1.6448
C -0.7351 0.4615 -0.5021
O -1.5449 0.7969 0.4972
C 0.7141 0.3990 -0.0346
O 1.5105 1.2654 -0.0444
N 1.1027 -1.0189 0.4211
O 0.1731 -1.8128 0.4324
O 2.2551 -1.2104 0.7298
H -2.4451 0.8398 0.1453

Rotational constants (GHz): 3.566, 1.714, 1.434

### N#CCC(=O)Nc1cccc(C#N)c1, C10H7N3O

21
C10H7N3O
N 0.2585 1.0704 4.3120
C 0.8911 0.2688 3.7694
C 1.6310 -0.7137 2.9869
C 1.2548 -0.7787 1.5025
O 1.8324 -1.5707 0.7905
N 0.2781 0.0793 1.1049
C -0.2680 0.2232 -0.1831
C -1.2744 1.1801 -0.3362
C -1.8702 1.3834 -1.5706
C -1.4719 0.6377 -2.6723
C -0.4665 -0.3135 -2.5119
C -0.0444 -1.0907 -3.6432
N 0.2892 -1.7131 -4.5606
C 0.1455 -0.5340 -1.2756
H 2.6976 -0.5025 3.0397
H 1.4751 -1.7088 3.3997
H -0.1124 0.6830 1.8111
H -1.5905 1.7639 0.5187
H -2.6487 2.1249 -1.6720
H -1.9266 0.7847 -3.6401
H 0.9202 -1.2737 -1.1696

Rotational constants (GHz): 1.483, 0.369, 0.296

### CN(C)[C@@H](c1ccccc1)c1ccco1, C13H15NO

30
C13H15NO
C -0.7264 2.5203 1.1008
N -0.7068 1.5711 -0.0005
C -1.9801 1.6152 -0.7021
C -0.4369 0.2114 0.4697
C -0.3134 -0.7511 -0.6951
C 0.5141 -0.4482 -1.7767
C 0.6370 -1.3415 -2.8330
C -0.0630 -2.5454 -2.8209
C -0.8879 -2.8509 -1.7458
C -1.0114 -1.9542 -0.6881
C 0.7865 0.1638 1.3238
C 0.9938 -0.2604 2.5959
C 2.3890 -0.0722 2.8625
C 2.9145 0.4527 1.7304
O 1.9536 0.6028 0.7792
H -1.4860 2.2667 1.8573
H -0.9532 3.5091 0.7068
H 0.2449 2.5574 1.5882
H -1.9642 0.9437 -1.5570
H -2.8199 1.3283 -0.0491
H -2.1551 2.6281 -1.0595
H -1.2595 -0.1434 1.1159
H 1.0485 0.4909 -1.7811
H 1.2794 -1.0992 -3.6682
H 0.0327 -3.2375 -3.6455
H -1.4409 -3.7796 -1.7317
H -1.6597 -2.1899 0.1465
H 0.2439 -0.6532 3.2598
H 2.9223 -0.2961 3.7687
H 3.9040 0.7612 1.4489

Rotational constants (GHz): 0.887, 0.482, 0.383